Computed enthalpies of isomers (isolated molecules, 298.15 K)

**C8H12FNO (±2 kJ/mol)**

isomer: relative enthalpy (kJ/mol)
CC#CC/C(=N\CCF)OC: 245.5
CC#CCN(C)C(=O)CCF: 177.2
CC(=O)N/C=C\[C@H]1C[C@@H]1CF: 98.4
CCO[C@H]1CC[C@@](F)(C#N)C1: 83.4
O=C1C[C@H](F)CCN1C1CC1: 71.8
CC(=O)N[C@H]1C=CCC[C@H]1F: 0.0

**C13H20O (±1 kJ/mol)**

C=C[C@@H](C[C@@H](C=C)C(C)=O)C1CCC1: 5.8
C=C[C@H](C[C@@H](C=C)C1CCC1)C(C)=O: 0.0

**C12H15NO2 (±3 kJ/mol)**

C/C(=C\C(C)C)c1ccc([N+](=O)[O-])cc1: 262.5
C/C(=C\c1ccc([N+](=O)[O-])cc1)C(C)C: 261.7
COC/C=C/C(=O)Cc1ccc(N)cc1: 88.1
COc1ccc(/C=C/C(=O)CCN)cc1: 74.9
CC(=O)C/C=C(\O)Cc1ccc(N)cc1: 0.0

**C13H14O3 (±1.1 kJ/mol)**

C=C[C@H](O/C=C\c1ccc(C)cc1)C(=O)O: 0.7
C=C[C@H](O/C=C/c1ccc(C)cc1)C(=O)O: 0.0

**C13H14O2S2 (±3 kJ/mol)**

COc1ccc(CSSCc2ccco2)cc1: 94.6
C[C@H](Cc1cccs1)OC(=O)Cc1cccs1: 0.0

**C11H19NSi (±2 kJ/mol)**

CC(C)(C)[SiH2]Cc1ccc(N)cc1: 74.3
CN(C)c1ccc([Si](C)(C)C)cc1: 42.3
C[Si](C)(C)[C@H](CN)c1ccccc1: 7.3
C[Si](C)(C)C[C@H](N)c1ccccc1: 0.0